Enthalpies of isomers (calculated, gas phase, 298.15 K, ±0.8 kJ/mol):

C3H5F2NO

{"isomer": "O[N@]1C[C@@H]1C(F)F", "enthalpy_above_the_lowest_of_these_kj_per_mol": 6}
{"isomer": "O[N@]1C[C@H]1C(F)F", "enthalpy_above_the_lowest_of_these_kj_per_mol": 0}

C9H16N2O

{"isomer": "C=C[C@H](N/C=C\\C(C)C)C(N)=O", "enthalpy_above_the_lowest_of_these_kj_per_mol": 6}
{"isomer": "C=C[C@H](N/C=C/C(C)C)C(N)=O", "enthalpy_above_the_lowest_of_these_kj_per_mol": 0}